## Binding of pairs of molecules, calculated (isolated molecules, best geometry found, against the relaxed molecules far apart, ±0.1 kcal/mol)

pair	interaction energy (kcal/mol)
O=C[SiH3] with hydrogen bromide (Br)	-5.8
furan (c1ccoc1) with sulfur dioxide (O=S=O)	-3.9
acetonitrile (CC#N) with ethylene glycol (OCCO)	-7.5
Clc1ccn[nH]1 with dimethyl sulfide (CSC)	-7.9
O=C1C[C@@H]1CO with acetamide (CC(N)=O)	-10.3
C=CCC#CC with pyrrole (c1cc[nH]c1)	-5.5
[SiH3]OC[C@@H]1CO1 with benzene (c1ccccc1)	-4.1
CC(=O)C(N)=O with N-methylacetamide (CNC(C)=O)	-12.7
OC=O with naphthalene (c1ccc2ccccc2c1)	-5.3
C=C/C=N/F with hydrogen cyanide (C#N)	-4.7
fluoromethane (CF) with 2-pyridone (O=c1cccc[nH]1)	-7.1
O/C=C/CBr with pyridine (c1ccncc1)	-5.4